Bond strengths, computed (isolated molecules, 298.15 K, ±1.8 kJ/mol)

**OC(Cl)c1cccs1**

| bond | radicals formed | bond dissociation enthalpy (kJ/mol) |
| --- | --- | --- |
| C-O | hydroxyl radical ([OH]) + Cl[CH]c1cccs1 | 340.2 |
| C-Cl | O[CH]c1cccs1 + chlorine atom ([Cl]) | 290.5 |
| C-C | O[CH]Cl + [c]1cccs1 | 432.2 |
| O-H | [O]C(Cl)c1cccs1 + hydrogen atom ([H]) | 449.1 |
| C-H | O[C](Cl)c1cccs1 + hydrogen atom ([H]) | 352.3 |
| C-H | OC(Cl)c1[c]ccs1 + hydrogen atom ([H]) | 486.7 |
| C-H | OC(Cl)c1c[c]cs1 + hydrogen atom ([H]) | 483.8 |
| C-H | OC(Cl)c1cc[c]s1 + hydrogen atom ([H]) | 492.0 |

**OC([SiH3])Cl**

| bond | radicals formed | bond dissociation enthalpy (kJ/mol) |
| --- | --- | --- |
| C-O | hydroxyl radical ([OH]) + [SiH3][CH]Cl | 368.9 |
| C-Si | O[CH]Cl + [SiH3] | 324.4 |
| C-Cl | O[CH][SiH3] + chlorine atom ([Cl]) | 322.6 |
| O-H | [O]C([SiH3])Cl + hydrogen atom ([H]) | 397.5 |
| C-H | O[C]([SiH3])Cl + hydrogen atom ([H]) | 372.8 |
| Si-H | OC([SiH2])Cl + hydrogen atom ([H]) | 386.9 |

**C=C(C)C(O)S**

| bond | radicals formed | bond dissociation enthalpy (kJ/mol) |
| --- | --- | --- |
| C-C | C=[C]C(O)S + methyl radical ([CH3]) | 424.1 |
| C-C | C=[C]C + O[CH]S | 387.3 |
| C-O | C=C(C)[CH]S + hydroxyl radical ([OH]) | 334.6 |
| C-S | C=C(C)[CH]O + sulfanyl radical ([SH]) | 246.1 |
| C-H | [CH]=C(C)C(O)S + hydrogen atom ([H]) | 470.0 |
| C-H | [CH2]C(=C)C(O)S + hydrogen atom ([H]) | 374.5 |
| C-H | C=C(C)[C](O)S + hydrogen atom ([H]) | 340.3 |
| O-H | C=C(C)C([O])S + hydrogen atom ([H]) | 432.7 |
| S-H | C=C(C)C(O)[S] + hydrogen atom ([H]) | 367.8 |

**CC(=O)NC(O)S**

| bond | radicals formed | bond dissociation enthalpy (kJ/mol) |
| --- | --- | --- |
| C-C | methyl radical ([CH3]) + O=[C]NC(O)S | 379.1 |
| C-N | acetyl radical (C[C]=O) + [NH]C(O)S | 394.6 |
| C-N | CC([NH])=O + O[CH]S | 386.7 |
| C-O | CC(=O)N[CH]S + hydroxyl radical ([OH]) | 379.2 |
| C-S | CC(=O)N[CH]O + sulfanyl radical ([SH]) | 282.9 |
| C-H | [CH2]C(=O)NC(O)S + hydrogen atom ([H]) | 412.2 |
| N-H | CC(=O)[N]C(O)S + hydrogen atom ([H]) | 445.5 |
| C-H | CC(=O)N[C](O)S + hydrogen atom ([H]) | 370.8 |
| O-H | CC(=O)NC([O])S + hydrogen atom ([H]) | 435.4 |
| S-H | CC(=O)NC(O)[S] + hydrogen atom ([H]) | 375.1 |

**CC(C)C(O)S**

| bond | radicals formed | bond dissociation enthalpy (kJ/mol) |
| --- | --- | --- |
| C-C | methyl radical ([CH3]) + C[CH]C(O)S | 370.9 |
| C-C | isopropyl radical (C[CH]C) + O[CH]S | 346.6 |
| C-O | CC(C)[CH]S + hydroxyl radical ([OH]) | 381.5 |
| C-S | CC(C)[CH]O + sulfanyl radical ([SH]) | 305.4 |
| C-H | [CH2]C(C)C(O)S + hydrogen atom ([H]) | 423.2 |
| C-H | C[C](C)C(O)S + hydrogen atom ([H]) | 400.1 |
| C-H | CC(C)[C](O)S + hydrogen atom ([H]) | 385.0 |
| O-H | CC(C)C([O])S + hydrogen atom ([H]) | 433.4 |
| S-H | CC(C)C(O)[S] + hydrogen atom ([H]) | 366.1 |

**CCC(O)S**

| bond | radicals formed | bond dissociation enthalpy (kJ/mol) |
| --- | --- | --- |
| C-C | methyl radical ([CH3]) + [CH2]C(O)S | 375.1 |
| C-C | ethyl radical ([CH2]C) + O[CH]S | 352.0 |
| C-O | CC[CH]S + hydroxyl radical ([OH]) | 383.0 |
| C-S | CC[CH]O + sulfanyl radical ([SH]) | 306.6 |
| C-H | [CH2]CC(O)S + hydrogen atom ([H]) | 424.7 |
| C-H | C[CH]C(O)S + hydrogen atom ([H]) | 415.8 |
| C-H | CC[C](O)S + hydrogen atom ([H]) | 386.1 |
| O-H | CCC([O])S + hydrogen atom ([H]) | 436.4 |
| S-H | CCC(O)[S] + hydrogen atom ([H]) | 368.7 |